## Conformers, calculated (isolated molecules, atoms numbered as in the SMILES, hydrogens last, ±0.1 kcal/mol)

### C=C(C)[C@H]1C=C[C@@H](C=O)C=C1

conformer	shape	energy above the lowest (kcal/mol)
1	C1-C2-C4-C5 117°; C6-C7-C8-O9 -118°	0.00
2	C1-C2-C4-C5 118°; C6-C7-C8-O9 -1°	0.82
3	C1-C2-C4-C5 -17°; C6-C7-C8-O9 -121°	0.84
4	C1-C2-C4-C5 -25°; C6-C7-C8-O9 -3°	2.05

### C=C(C)[C@H]1C=C[C@H](C=O)C=C1

conformer	shape	energy above the lowest (kcal/mol)
1	C1-C2-C4-C5 118°; C6-C7-C8-O9 117°	0.00
2	C1-C2-C4-C5 119°; C6-C7-C8-O9 5°	0.79
3	C1-C2-C4-C5 -104°; C6-C7-C8-O9 -133°	1.80
4	C1-C2-C4-C5 -63°; C6-C7-C8-O9 117°	1.90

### C=C(C)[C@H]1C=C[C@@H](O)C=C1

conformer	shape	energy above the lowest (kcal/mol)
1	C1-C2-C4-C5 117°; C6-C7-O8-H20 63°	0.00
2	C1-C2-C4-C5 -103°; C6-C7-O8-H20 62°	1.04

### C=C(C)[C@H]1C=C[C@H](O)C=C1

conformer	shape	energy above the lowest (kcal/mol)
1	C1-C2-C4-C5 118°; C6-C7-O8-H20 -63°	0.00
2	C1-C2-C4-C5 -105°; C6-C7-O8-H20 -62°	1.14